A relaxed molecule: calculated positions (Å); atoms in no particular order

atom x y z
C1 2.080 -4.064 0.498
H2 3.725 -2.766 0.032
H3 -0.816 1.671 1.733
H4 0.250 2.892 0.219
H5 -2.248 2.871 -1.337
C6 1.852 -1.874 -0.489
H7 -1.189 -3.308 -0.053
H8 -0.686 5.004 1.176
H9 0.250 -5.132 0.847
O10 0.090 0.311 0.671
H11 -1.942 0.568 -1.910
C12 -0.480 0.085 -0.372
F13 -0.656 5.003 -0.825
C14 0.478 -2.052 -0.496
C15 -0.829 2.995 0.366
C16 -0.113 -3.210 -0.024
C17 -1.551 2.283 -0.754
F18 -2.468 4.697 0.351
H19 2.279 -0.955 -0.863
H20 2.709 -4.850 0.889
O21 -1.205 2.550 1.647
C22 2.653 -2.891 0.015
C23 -1.395 0.995 -1.082
C24 -1.131 4.476 0.336
C25 0.699 -4.222 0.475
O26 -0.355 -1.076 -1.051

Bonds of each atom but hydrogen, with their lengths:
C1: H20 1.080, C22 1.392, C25 1.390
C6: C14 1.385, H19 1.080, C22 1.389
O10: C12 1.210
C12: O10 1.210, C23 1.473, O26 1.351
F13: C24 1.361
C14: C6 1.385, C16 1.383, O26 1.398
C15: H4 1.094, C17 1.511, O21 1.407, C24 1.512
C16: H7 1.081, C14 1.383, C25 1.390
C17: H5 1.082, C15 1.511, C23 1.338
F18: C24 1.355
O21: H3 0.965, C15 1.407
C22: C1 1.392, H2 1.079, C6 1.389
C23: H11 1.080, C12 1.473, C17 1.338
C24: H8 1.087, F13 1.361, C15 1.512, F18 1.355
C25: C1 1.390, H9 1.081, C16 1.390
O26: C12 1.351, C14 1.398

Double bonds: O10=C12, C17=C23
Aromatic bonds: C1:C22, C1:C25, C6:C14, C6:C22, C14:C16, C16:C25

SMILES: O=C(/C=C\[C@H](O)C(F)F)Oc1ccccc1

Atoms in the order of the SMILES: O10, C12, C23, C17, C15, O21, C24, F18, F13, O26, C14, C16, C25, C1, C22, C6